## Bond dissociation enthalpies of CCc1cccc(S(=O)(=O)NCF)c1, computed (isolated molecules, 298.15 K, ±0.6 kcal/mol)

{"bond": "C-H", "radicals_formed": "CCc1cc[c]c(S(=O)(=O)NCF)c1 + hydrogen atom ([H])", "bond_dissociation_enthalpy_kcal_per_mol": 114.8}
{"bond": "C-H", "radicals_formed": "CCc1[c]c(S(=O)(=O)NCF)ccc1 + hydrogen atom ([H])", "bond_dissociation_enthalpy_kcal_per_mol": 114.3}
{"bond": "C-H", "radicals_formed": "CCc1c[c]cc(S(=O)(=O)NCF)c1 + hydrogen atom ([H])", "bond_dissociation_enthalpy_kcal_per_mol": 113.0}
{"bond": "C-H", "radicals_formed": "CCc1[c]ccc(S(=O)(=O)NCF)c1 + hydrogen atom ([H])", "bond_dissociation_enthalpy_kcal_per_mol": 112.9}
{"bond": "C-F", "radicals_formed": "[CH2]NS(=O)(=O)c1cccc(CC)c1 + fluorine atom ([F])", "bond_dissociation_enthalpy_kcal_per_mol": 111.9}
{"bond": "N-H", "radicals_formed": "CCc1cccc(S(=O)(=O)[N]CF)c1 + hydrogen atom ([H])", "bond_dissociation_enthalpy_kcal_per_mol": 105.2}
{"bond": "C-C", "radicals_formed": "ethyl radical ([CH2]C) + O=S(=O)(NCF)c1c[c]ccc1", "bond_dissociation_enthalpy_kcal_per_mol": 103.4}
{"bond": "C-H", "radicals_formed": "[CH2]Cc1cccc(S(=O)(=O)NCF)c1 + hydrogen atom ([H])", "bond_dissociation_enthalpy_kcal_per_mol": 101.9}
{"bond": "C-H", "radicals_formed": "CCc1cccc(S(=O)(=O)N[CH]F)c1 + hydrogen atom ([H])", "bond_dissociation_enthalpy_kcal_per_mol": 99.9}
{"bond": "C-N", "radicals_formed": "CCc1cccc(S([NH])(=O)=O)c1 + [CH2]F", "bond_dissociation_enthalpy_kcal_per_mol": 95.3}
{"bond": "C-H", "radicals_formed": "C[CH]c1cccc(S(=O)(=O)NCF)c1 + hydrogen atom ([H])", "bond_dissociation_enthalpy_kcal_per_mol": 87.7}
{"bond": "C-S", "radicals_formed": "CCc1c[c]ccc1 + O=[S](=O)NCF", "bond_dissociation_enthalpy_kcal_per_mol": 86.4}
{"bond": "C-C", "radicals_formed": "methyl radical ([CH3]) + [CH2]c1cccc(S(=O)(=O)NCF)c1", "bond_dissociation_enthalpy_kcal_per_mol": 78.4}
{"bond": "N-S", "radicals_formed": "CCc1cccc([S](=O)=O)c1 + [NH]CF", "bond_dissociation_enthalpy_kcal_per_mol": 73.9}